## Conformers, computed (isolated molecules, atoms numbered as in the SMILES, hydrogens last, ±0.004 eV)

### Cc1cncc(N(C)CNN)c1

conformer: shape, relative energy (eV)
- 1: C5-C6-N7-C8 -176°; C6-N7-C9-N10 -61°; N7-C9-N10-N11 -54°; C9-N10-N11-H24 -155°, 0.000
- 2: C5-C6-N7-C8 -173°; C6-N7-C9-N10 -138°; N7-C9-N10-N11 52°; C9-N10-N11-H24 -30°, 0.012
- 3: C5-C6-N7-C8 -175°; C6-N7-C9-N10 -125°; N7-C9-N10-N11 61°; C9-N10-N11-H24 162°, 0.044
- 4: C5-C6-N7-C8 2°; C6-N7-C9-N10 69°; N7-C9-N10-N11 51°; C9-N10-N11-H24 82°, 0.049
- 5: C5-C6-N7-C8 -59°; C6-N7-C9-N10 -162°; N7-C9-N10-N11 51°; C9-N10-N11-H24 -26°, 0.070

### Cc1cncc(NC(=O)[C@]2(NN)CCS[C@H]2[Si](C)(C)C)n1

- 1: C5-C6-N7-C8 -3°; C6-N7-C8-O9 2°; N7-C8-C10-N11 15°; C8-C10-N11-N12 -149°; C10-N11-N12-H29 157°, 0.000
- 2: C5-C6-N7-C8 6°; C6-N7-C8-O9 2°; N7-C8-C10-N11 -170°; C8-C10-N11-N12 -70°; C10-N11-N12-H29 -158°; hydrogen bond N12-H···O9 2.26 Å, 0.001
- 3: C5-C6-N7-C8 5°; C6-N7-C8-O9 1°; N7-C8-C10-N11 -169°; C8-C10-N11-N12 -70°; C10-N11-N12-H29 -159°; hydrogen bond N12-H···O9 2.26 Å, 0.019
- 4: C5-C6-N7-C8 -5°; C6-N7-C8-O9 3°; N7-C8-C10-N11 56°; C8-C10-N11-N12 -62°; C10-N11-N12-H29 -136°, 0.099
- 5: C5-C6-N7-C8 -8°; C6-N7-C8-O9 3°; N7-C8-C10-N11 -147°; C8-C10-N11-N12 -153°; C10-N11-N12-H29 89°; hydrogen bond N11-H···O9 2.04 Å, 0.118